Tautomeric equilibria, calculated (gas phase, 298.15 K, ±0.016 eV)

tautomer A,tautomer B,ΔH (A to B) (eV),ΔG (A to B) (eV)
CN(CN)C(=O)CN,CN(CN)C(O)=CN,0.934,1.014
CN(CN)C(=O)CN,CN(CN)C(O)C=N,0.902,0.971
CCC(O)C(=O)CO,CCC(O)C(O)C=O,0.125,0.134
CCC(O)C(=O)CO,CCC(O)=C(O)CO,0.387,0.381
CCC(O)C(=O)CO,CC=C(O)C(O)CO,0.392,0.399
CCC(O)C(=O)CO,CCC(O)C(O)=CO,0.410,0.409